## Tautomers (calculated, isolated molecules, 298.15 K, ±0.018 to 0.04 eV)

tautomer A: tautomer B; ΔH (A to B) (eV); ΔG (A to B) (eV); B at equilibrium (%)
- CN=c1cc(C(=O)OC2CCCC2)nc2[nH]c(N(C)C)ccc1-2: CNc1cc(C(=O)OC2CCCC2)nc2nc(N(C)C)ccc12; -0.884; -0.889; >99
- CN=c1cc(C(=O)OC2CCCC2)[nH]c2nc(N(C)C)ccc12: CNc1cc(C(=O)OC2CCCC2)nc2nc(N(C)C)ccc12; -0.062; -0.059; 91
- C=C(O)Oc1c[nH]c2cc(CO)ccc12: CC(=O)Oc1c[nH]c2cc(CO)ccc12; -1.203; -1.212; >99
- C[Si](C)(C)C(CBr)=C(O)O: C[Si](C)(C)C(CBr)C(=O)O; -0.882; -0.903; >99
- CC(=O)CC1C(O)=NC(=O)C1C(C)C: CC(=O)CC1C(=O)NC(=O)C1C(C)C; -0.765; -0.755; >99
- CC(O)=CC1C(=O)NC(O)=C1C(C)C: CC(=O)CC1C(=O)NC(=O)C1C(C)C; -1.432; -1.436; >99
- C=C(O)CC1=C(O)NC(=O)C1C(C)C: CC(=O)CC1C(=O)NC(=O)C1C(C)C; -1.491; -1.505; >99
- CC(O)=CC1C(O)=NC(=O)C1C(C)C: CC(=O)CC1C(=O)NC(=O)C1C(C)C; -1.212; -1.226; >99
- N=C(O)c1ccc(Cl)s1: NC(=O)c1ccc(Cl)s1; -0.501; -0.519; >99
- COC(=O)c1nc(=N)cc(Br)[nH]1: COC(=O)c1nc(N)cc(Br)n1; -0.661; -0.659; >99
- COC(=O)c1nc(Br)cc(=N)[nH]1: COC(=O)c1nc(N)cc(Br)n1; -0.435; -0.444; >99
- CC(C)(C)c1cc([N+](=O)[O-])nc(=O)[nH]1: CC(C)(C)c1cc([N+](=O)[O-])nc(O)n1; -0.140; -0.125; >99
- CC(C)(C)c1cc([N+](=O)[O-])[nH]c(=O)n1: CC(C)(C)c1cc([N+](=O)[O-])nc(O)n1; -0.177; -0.158; >99
- FC(F)(F)COC1=CC=CC(=S)C1: FC(F)(F)COc1cccc(S)c1; -0.937; -0.938; >99